Geometry and vibrations (computed, isolated molecules, Å, at the energy minimum):

[SiH3]/C=C\c1ccccc1, C8H10Si

Frequencies (harmonic, cm-1): 48, 107, 152, 195, 234, 345, 414, 435, 481, 590, 623, 644, 666, 709, 737, 751, 792, 850, 862, 938, 947, 961, 975, 990, 1005, 1012, 1018, 1049, 1102, 1173, 1175, 1200, 1243, 1328, 1356, 1402, 1479, 1530, 1616, 1641, 1653, 2234, 2251, 2262, 3118, 3140, 3175, 3178, 3189, 3198, 3209
Zero-point energy: 391 kJ/mol
Entropy at 298.15 K (vibrations below 60 cm^-1 counted as 60): 387.1 J/(mol K)
Rotational constants (GHz): 3.010, 0.845, 0.703

19
[SiH3]/C=C\c1ccccc1 C8H10Si
H -0.9136 -0.6501 -1.2383
C 0.7977 1.6507 -1.5635
H -1.0923 -2.7118 2.5054
H -1.6473 1.2025 -2.8014
H 2.4565 0.7483 -0.6585
Si -1.0100 2.0431 -1.7650
C 0.5965 -1.4125 2.2311
H -1.1175 3.4515 -2.1948
C -1.1406 -1.7285 0.5974
H -1.7432 1.8575 -0.4994
C 0.6835 -0.2054 0.1314
H 2.1648 -0.0586 1.6768
C 1.2352 -0.5245 1.3764
C -0.5036 -0.8337 -0.2539
H 1.4832 2.2737 -2.1306
H 1.0300 -1.6387 3.1950
H -2.0554 -2.2101 0.2821
C -0.5970 -2.0147 1.8447
C 1.3730 0.7613 -0.7348

[SiH3]c1cccc(/C=C/Cl)c1, C8H9ClSi

Frequencies (harmonic, cm-1): 19, 36, 90, 115, 149, 189, 272, 281, 372, 417, 420, 512, 612, 664, 671, 704, 718, 793, 825, 871, 895, 918, 932, 945, 957, 964, 972, 999, 1014, 1107, 1151, 1198, 1226, 1277, 1302, 1327, 1354, 1427, 1519, 1618, 1634, 1665, 2248, 2253, 2258, 3157, 3170, 3173, 3185, 3202, 3222
Zero-point energy: 365 kJ/mol
Entropy at 298.15 K (vibrations below 60 cm^-1 counted as 60): 433.3 J/(mol K)
Rotational constants (GHz): 2.455, 0.374, 0.326

19
[SiH3]c1cccc(/C=C/Cl)c1 C8H9ClSi
H 1.5410 -2.7612 2.4469
H -1.1591 -1.3965 0.3890
C -1.5730 0.5648 -3.0133
C -1.5388 0.0147 -1.7992
H -0.7171 -2.1785 2.9999
H -0.8281 1.2432 -3.3981
H 2.2303 0.7394 1.9234
C 1.4092 1.4555 0.0800
H 1.1292 -0.9270 3.9324
C 1.4686 0.5899 1.1688
C -0.4944 0.2504 -0.7975
H -2.3250 -0.6786 -1.5261
C 0.5480 -0.4538 1.2993
Cl -2.8372 0.2305 -4.1347
H 2.1180 2.2673 -0.0032
C 0.4358 1.2910 -0.8935
C -0.4273 -0.6007 0.3084
H 0.3897 1.9856 -1.7207
Si 0.6302 -1.6360 2.7382

[SiH3]c1cccc(/C=C\Cl)c1, C8H9ClSi

Frequencies (harmonic, cm-1): 18, 24, 118, 139, 149, 189, 275, 386, 397, 424, 475, 540, 646, 665, 675, 709, 720, 736, 789, 817, 890, 920, 943, 945, 953, 957, 973, 1003, 1014, 1111, 1152, 1200, 1214, 1244, 1316, 1354, 1382, 1428, 1518, 1617, 1632, 1668, 2247, 2251, 2256, 3151, 3155, 3168, 3194, 3224, 3232
Zero-point energy: 366 kJ/mol
Entropy at 298.15 K (vibrations below 60 cm^-1 counted as 60): 424.6 J/(mol K)
Rotational constants (GHz): 2.628, 0.433, 0.381

19
[SiH3]c1cccc(/C=C\Cl)c1 C8H9ClSi
H -0.1188 -1.8477 -0.0142
Cl -3.8805 1.6597 0.0112
H 2.3829 -2.8933 -0.1582
C -2.2581 -0.4733 0.5646
H -2.2481 -1.5203 0.8464
H -4.3583 -0.5358 0.7199
C -0.9389 0.1035 0.2916
C 1.4005 -0.3502 -0.2720
C 0.6408 1.9219 0.0884
H 4.0285 -1.1230 -0.1387
C -0.6490 1.4709 0.3407
Si 2.7409 -1.5698 -0.7053
C 1.6559 1.0250 -0.2218
H -1.4210 2.1797 0.5934
H 0.8543 2.9803 0.1416
H 2.6547 1.3985 -0.4107
C 0.1024 -0.7862 -0.0008
H 2.8958 -1.6925 -2.1688
C -3.4840 0.0526 0.4928

ClCc1cccc(-c2ccc(Cl)cc2)c1, C13H10Cl2

Frequencies (harmonic, cm-1): 19, 47, 58, 88, 113, 167, 240, 262, 281, 312, 344, 417, 421, 464, 485, 512, 546, 612, 645, 674, 711, 727, 739, 761, 813, 843, 848, 884, 920, 928, 933, 969, 985, 997, 1017, 1033, 1065, 1114, 1122, 1124, 1171, 1190, 1200, 1221, 1286, 1293, 1314, 1332, 1333, 1348, 1423, 1474, 1496, 1517, 1541, 1611, 1636, 1645, 1657, 3098, 3161, 3171, 3179, 3186, 3188, 3189, 3204, 3212, 3213
Zero-point energy: 501 kJ/mol
Entropy at 298.15 K (vibrations below 60 cm^-1 counted as 60): 480.9 J/(mol K)
Rotational constants (GHz): 1.122, 0.187, 0.165

25
ClCc1cccc(-c2ccc(Cl)cc2)c1 C13H10Cl2
C -1.5214 -0.6292 1.3126
C -0.1872 -0.7883 0.9301
C 0.3243 -0.1712 -0.3120
C 0.3933 1.7029 -1.8541
C -2.0051 -1.1992 2.4831
H -0.2296 3.7010 -1.3694
C 1.2373 -0.8486 -1.1258
H -3.0392 -1.0809 2.7705
C -0.0681 3.0707 -2.2382
Cl -1.6446 3.0044 -3.1016
C 0.1862 -2.1144 2.9268
C -1.1439 -1.9377 3.2829
H 0.8431 -2.6850 3.5661
H 1.6774 1.4722 -3.5577
C 0.6552 -1.5395 1.7530
H -2.1966 -0.0719 0.6777
C -0.0880 1.1062 -0.6917
Cl -1.7354 -2.6503 4.7449
C 1.7220 -0.2598 -2.2858
H 1.6967 -1.6571 1.4868
H 1.5518 -1.8479 -0.8574
C 1.3019 1.0138 -2.6525
H 2.4229 -0.7972 -2.9086
H -0.7814 1.6528 -0.0643
H 0.6286 3.5542 -2.9154